Bond strengths (calculated, gas phase, 298.15 K, some bonds left out, machine-learned potential, ±0.5 kcal/mol):

CC(C)c1ccc(C(F)(F)F)nn1:

bond,radicals formed,bond dissociation enthalpy (kcal/mol)
C-C,[CH3] + C[CH]c1ccc(C(F)(F)F)nn1,77.5
C-C,C[CH]C + FC(F)(F)c1cc[c]nn1,101.1
C-H,[CH2]C(C)c1ccc(C(F)(F)F)nn1 + [H],101.9
C-C,CC(C)c1cc[c]nn1 + F[C](F)F,104.5
C-H,CC(C)c1[c]cc(C(F)(F)F)nn1 + [H],111.4
C-H,CC(C)c1c[c]c(C(F)(F)F)nn1 + [H],112.4
C-F,CC(C)c1ccc([C](F)F)nn1 + [F],119.4

CC(C)c1ccc(C(N)=O)nn1:

bond,radicals formed,bond dissociation enthalpy (kcal/mol)
C-C,[CH3] + C[CH]c1ccc(C(N)=O)nn1,77.2
C-H,C[C](C)c1ccc(C(N)=O)nn1 + [H],86.1
C-C,C[CH]C + NC(=O)c1cc[c]nn1,100.5
C-C,CC(C)c1cc[c]nn1 + N[C]=O,101.7
C-H,[CH2]C(C)c1ccc(C(N)=O)nn1 + [H],101.8
C-N,CC(C)c1ccc([C]=O)nn1 + [NH2],105.9
C-H,CC(C)c1[c]cc(C(N)=O)nn1 + [H],111.1
C-H,CC(C)c1c[c]c(C(N)=O)nn1 + [H],114.1
N-H,CC(C)c1ccc(C([NH])=O)nn1 + [H],116.7

CC(C)c1ccc(C=O)nn1:

bond,radicals formed,bond dissociation enthalpy (kcal/mol)
C-H,C[C](C)c1ccc(C=O)nn1 + [H],90.7
C-H,CC(C)c1ccc([C]=O)nn1 + [H],93.9
C-C,CC(C)c1cc[c]nn1 + [CH]=O,95.3
C-C,C[CH]C + O=Cc1cc[c]nn1,100.6
C-H,[CH2]C(C)c1ccc(C=O)nn1 + [H],101.8
C-H,CC(C)c1[c]cc(C=O)nn1 + [H],111.0
C-H,CC(C)c1c[c]c(C=O)nn1 + [H],113.2

CC(C)c1ccc(Cc2ccccc2)nn1:

bond,radicals formed,bond dissociation enthalpy (kcal/mol)
C-C,[CH3] + C[CH]c1ccc(Cc2ccccc2)nn1,77.7
C-H,CC(C)c1ccc([CH]c2ccccc2)nn1 + [H],85.0
C-H,C[C](C)c1ccc(Cc2ccccc2)nn1 + [H],86.7
C-C,CC(C)c1cc[c]nn1 + [CH2]c1ccccc1,89.3
C-C,[CH2]c1ccc(C(C)C)nn1 + [c]1ccccc1,92.9
C-C,C[CH]C + [c]1ccc(Cc2ccccc2)nn1,99.3
C-H,[CH2]C(C)c1ccc(Cc2ccccc2)nn1 + [H],101.7
C-H,CC(C)c1[c]cc(Cc2ccccc2)nn1 + [H],110.3
C-H,CC(C)c1c[c]c(Cc2ccccc2)nn1 + [H],110.8
C-H,CC(C)c1ccc(Cc2[c]cccc2)nn1 + [H],112.5
C-H,CC(C)c1ccc(Cc2c[c]ccc2)nn1 + [H],112.6
C-H,CC(C)c1ccc(Cc2cc[c]cc2)nn1 + [H],112.9

CC(C)c1ccc(Cl)nn1:

bond,radicals formed,bond dissociation enthalpy (kcal/mol)
C-C,[CH3] + C[CH]c1ccc(Cl)nn1,77.4
C-H,C[C](C)c1ccc(Cl)nn1 + [H],86.5
C-Cl,CC(C)c1cc[c]nn1 + [Cl],92.9
C-C,C[CH]C + Clc1cc[c]nn1,100.5
C-H,[CH2]C(C)c1ccc(Cl)nn1 + [H],101.7
C-H,CC(C)c1[c]cc(Cl)nn1 + [H],110.8
C-H,CC(C)c1c[c]c(Cl)nn1 + [H],112.4

CC(C)c1ccc(S(C)(=O)=O)nn1:

bond,radicals formed,bond dissociation enthalpy (kcal/mol)
C-S,CC(C)c1ccc([S](=O)=O)nn1 + [CH3],74.1
C-S,CC(C)c1cc[c]nn1 + C[S](=O)=O,77.1
C-C,[CH3] + C[CH]c1ccc(S(C)(=O)=O)nn1,77.4
C-H,C[C](C)c1ccc(S(C)(=O)=O)nn1 + [H],86.1
C-C,C[CH]C + CS(=O)(=O)c1cc[c]nn1,101.0
C-H,[CH2]C(C)c1ccc(S(C)(=O)=O)nn1 + [H],101.8
C-H,[CH2]S(=O)(=O)c1ccc(C(C)C)nn1 + [H],104.8
C-H,CC(C)c1[c]cc(S(C)(=O)=O)nn1 + [H],111.3
C-H,CC(C)c1c[c]c(S(C)(=O)=O)nn1 + [H],113.8

CC(C)c1ccc([N+](=O)[O-])nn1:

bond,radicals formed,bond dissociation enthalpy (kcal/mol)
C-N,CC(C)c1cc[c]nn1 + O=[N+][O-],65.4
C-H,C[C](C)c1ccc([N+](=O)[O-])nn1 + [H],85.6
C-H,[CH2]C(C)c1ccc([N+](=O)[O-])nn1 + [H],101.8
C-C,C[CH]C + O=[N+]([O-])c1cc[c]nn1,101.9
C-H,CC(C)c1[c]cc([N+](=O)[O-])nn1 + [H],111.7
C-H,CC(C)c1c[c]c([N+](=O)[O-])nn1 + [H],113.5

CC(C)c1cccnn1:

bond,radicals formed,bond dissociation enthalpy (kcal/mol)
C-C,[CH3] + C[CH]c1cccnn1,77.8
C-H,C[C](C)c1cccnn1 + [H],86.9
C-C,C[CH]C + [c]1cccnn1,99.4
C-H,[CH2]C(C)c1cccnn1 + [H],101.7
C-H,CC(C)c1cc[c]nn1 + [H],108.9
C-H,CC(C)c1[c]ccnn1 + [H],110.4
C-H,CC(C)c1c[c]cnn1 + [H],111.0